## Computed enthalpies of homolysis (gas phase, 298.15 K, from a machine-learned potential, ±2 kJ/mol)

### SC1Cc2n[nH]nc21

bond: radicals formed | enthalpy of homolysis (kJ/mol)
N-H: SC1CC2=N[N]N=C21 + hydrogen atom, [H] | 447.5
C-H: SC1[CH]c2n[nH]nc21 + hydrogen atom, [H] | 397.4
C-H: S[C]1Cc2n[nH]nc21 + hydrogen atom, [H] | 375.0
S-H: [S]C1Cc2n[nH]nc21 + hydrogen atom, [H] | 367.6
C-S: sulfanyl radical, [SH] + [CH]1Cc2n[nH]nc21 | 290.1

### SC1SCCCC1C=Nc1ncc[nH]1

C-H: SC1SCCCC1C=Nc1nc[c][nH]1 + hydrogen atom, [H] | 505.1
C-H: SC1SCCCC1C=Nc1n[c]c[nH]1 + hydrogen atom, [H] | 490.4
C-H: SC1SCCCC1[C]=Nc1ncc[nH]1 + hydrogen atom, [H] | 423.8
C-N: [N]=CC1CCCSC1S + [c]1ncc[nH]1 | 420.4
C-H: SC1SCC[CH]C1C=Nc1ncc[nH]1 + hydrogen atom, [H] | 418.1
C-H: SC1SC[CH]CC1C=Nc1ncc[nH]1 + hydrogen atom, [H] | 413.6
C-H: SC1S[CH]CCC1C=Nc1ncc[nH]1 + hydrogen atom, [H] | 393.4
C-C: SC1[CH]CCCS1 + [CH]=Nc1ncc[nH]1 | 392.4
N-H: SC1SCCCC1C=NC1=NC=C[N]1 + hydrogen atom, [H] | 389.8
C-H: S[C]1SCCCC1C=Nc1ncc[nH]1 + hydrogen atom, [H] | 372.9
S-H: [S]C1SCCCC1C=Nc1ncc[nH]1 + hydrogen atom, [H] | 354.4
C-H: SC1SCCC[C]1C=Nc1ncc[nH]1 + hydrogen atom, [H] | 328.5
C-S: sulfanyl radical, [SH] + [CH]1SCCCC1C=Nc1ncc[nH]1 | 285.3

### SCC(Nc1nc(Cl)c(Cl)o1)Oc1ncno1

C-H: SCC(Nc1nc(Cl)c(Cl)o1)Oc1n[c]no1 + hydrogen atom, [H] | 495.3
C-N: [NH]C(CS)Oc1ncno1 + Clc1n[c]oc1Cl | 485.8
C-O: [O]C(CS)Nc1nc(Cl)c(Cl)o1 + [c]1ncno1 | 483.3
C-Cl: SCC(Nc1nc(Cl)[c]o1)Oc1ncno1 + chlorine atom, [Cl] | 432.1
C-Cl: SCC(Nc1n[c]c(Cl)o1)Oc1ncno1 + chlorine atom, [Cl] | 424.4
C-H: SC[C](Nc1nc(Cl)c(Cl)o1)Oc1ncno1 + hydrogen atom, [H] | 419.2
C-H: S[CH]C(Nc1nc(Cl)c(Cl)o1)Oc1ncno1 + hydrogen atom, [H] | 400.0
N-H: SCC([N]c1nc(Cl)c(Cl)o1)Oc1ncno1 + hydrogen atom, [H] | 376.1
S-H: [S]CC(Nc1nc(Cl)c(Cl)o1)Oc1ncno1 + hydrogen atom, [H] | 369.3
C-C: [CH2]S + Clc1nc(N[CH]Oc2ncno2)oc1Cl | 365.0
C-S: sulfanyl radical, [SH] + [CH2]C(Nc1nc(Cl)c(Cl)o1)Oc1ncno1 | 325.3
C-N: SC[CH]Oc1ncno1 + [NH]c1nc(Cl)c(Cl)o1 | 308.6
C-O: SC[CH]Nc1nc(Cl)c(Cl)o1 + [O]c1ncno1 | 280.0

### SCCc1nnsc1Cl

C-C: [CH2]CS + Clc1[c]nns1 | 461.0
C-Cl: SCCc1[c]snn1 + chlorine atom, [Cl] | 407.7
C-H: S[CH]Cc1nnsc1Cl + hydrogen atom, [H] | 393.6
C-H: SC[CH]c1nnsc1Cl + hydrogen atom, [H] | 374.8
S-H: [S]CCc1nnsc1Cl + hydrogen atom, [H] | 365.3
C-S: sulfanyl radical, [SH] + [CH2]Cc1nnsc1Cl | 317.5
C-C: [CH2]S + [CH2]c1nnsc1Cl | 307.7

### SCOc1c[nH]nn1

C-H: SCOc1[c][nH]nn1 + hydrogen atom, [H] | 514.7
C-O: [O]CS + [c]1c[nH]nn1 | 452.1
C-H: S[CH]Oc1c[nH]nn1 + hydrogen atom, [H] | 403.2
N-H: SCOC1=C[N]N=N1 + hydrogen atom, [H] | 402.2
S-H: [S]COc1c[nH]nn1 + hydrogen atom, [H] | 368.5
C-S: sulfanyl radical, [SH] + [CH2]Oc1c[nH]nn1 | 312.7
C-O: [CH2]S + [O]c1c[nH]nn1 | 255.0

### SCSc1nnsn1

C-S: [S]CS + [c]1nnsn1 | 386.0
C-H: S[CH]Sc1nnsn1 + hydrogen atom, [H] | 384.2
S-H: [S]CSc1nnsn1 + hydrogen atom, [H] | 368.2
C-S: [CH2]S + [S]c1nnsn1 | 284.4
C-S: sulfanyl radical, [SH] + [CH2]Sc1nnsn1 | 284.3

### SCc1cc(Br)nnn1

C-H: SCc1[c]c(Br)nnn1 + hydrogen atom, [H] | 471.0
C-C: [CH2]S + Brc1c[c]nnn1 | 395.8
S-H: [S]Cc1cc(Br)nnn1 + hydrogen atom, [H] | 366.6
C-H: S[CH]c1cc(Br)nnn1 + hydrogen atom, [H] | 350.2
C-Br: SCc1c[c]nnn1 + bromine atom, [Br] | 318.6
C-S: sulfanyl radical, [SH] + [CH2]c1cc(Br)nnn1 | 267.7

### Sc1[nH]c(C#Cc2cn[nH]c2)cc1CC1CCCC1

C-C: Sc1[nH][c]cc1CC1CCCC1 + [C]#Cc1cn[nH]c1 | 599.9
C-C: [C]#Cc1cc(CC2CCCC2)c(S)[nH]1 + [c]1cn[nH]c1 | 569.0
C-H: Sc1[nH]c(C#Cc2[c][nH]nc2)cc1CC1CCCC1 + hydrogen atom, [H] | 504.1
C-H: Sc1[nH]c(C#Cc2cn[nH]c2)[c]c1CC1CCCC1 + hydrogen atom, [H] | 500.1
C-H: Sc1[nH]c(C#Cc2[c]n[nH]c2)cc1CC1CCCC1 + hydrogen atom, [H] | 495.2
C-C: Sc1[c]cc(C#Cc2cn[nH]c2)[nH]1 + [CH2]C1CCCC1 | 465.8
N-H: Sc1[nH]c(C#CC2=C[N]N=C2)cc1CC1CCCC1 + hydrogen atom, [H] | 412.2
C-H: Sc1[nH]c(C#Cc2cn[nH]c2)cc1CC1[CH]CCC1 + hydrogen atom, [H] | 405.3
C-S: sulfanyl radical, [SH] + C(#Cc1cc(CC2CCCC2)[c][nH]1)c1cn[nH]c1 | 405.0
C-H: Sc1[nH]c(C#Cc2cn[nH]c2)cc1CC1C[CH]CC1 + hydrogen atom, [H] | 402.4
C-H: Sc1[nH]c(C#Cc2cn[nH]c2)cc1C[C]1CCCC1 + hydrogen atom, [H] | 399.4
C-H: Sc1[nH]c(C#Cc2cn[nH]c2)cc1[CH]C1CCCC1 + hydrogen atom, [H] | 371.1
N-H: SC1=C(CC2CCCC2)C=C(C#Cc2cn[nH]c2)[N]1 + hydrogen atom, [H] | 348.1
C-C: [CH2]c1cc(C#Cc2cn[nH]c2)[nH]c1S + [CH]1CCCC1 | 314.6
S-H: [S]c1[nH]c(C#Cc2cn[nH]c2)cc1CC1CCCC1 + hydrogen atom, [H] | 285.1